Calculated enthalpies of homolysis (gas phase, 298.15 K, ±0.5 kcal/mol)

COC(=S)CB(O)O:

bond  radicals formed          enthalpy of homolysis (kcal/mol)
C-O   [CH3] + [O]C(=S)CB(O)O   62.4
C-H   COC(=S)[CH]B(O)O + [H]   87.9
C-C   CO[C]=S + [CH2]B(O)O     89.8
C-O   C[O] + OB(O)C[C]=S       96.5
C-B   [CH2]C(=S)OC + O[B]O     97.4
C-H   [CH2]OC(=S)CB(O)O + [H]  99.8
O-H   COC(=S)CB([O])O + [H]    115.6
B-O   COC(=S)C[B]O + [OH]      152.0

COC(=S)CC(=O)O:

bond  radicals formed           enthalpy of homolysis (kcal/mol)
C-O   [CH3] + [O]C(=S)CC(=O)O   64.5
C-C   [CH2]C(=S)OC + O=[C]O     79.8
C-C   CO[C]=S + [CH2]C(=O)O     83.6
C-H   COC(=S)[CH]C(=O)O + [H]   89.9
C-O   C[O] + O=C(O)C[C]=S       97.0
C-H   [CH2]OC(=S)CC(=O)O + [H]  99.7
C-O   COC(=S)C[C]=O + [OH]      108.5
O-H   COC(=S)CC([O])=O + [H]    110.3

COC(=S)CC(C)C:

bond  radicals formed          enthalpy of homolysis (kcal/mol)
C-O   [CH3] + CC(C)CC([O])=S   62.8
C-C   [CH2]C(=S)OC + C[CH]C    78.0
C-H   COC(=S)[CH]C(C)C + [H]   88.2
C-C   C[CH]CC(=S)OC + [CH3]    88.6
C-C   CO[C]=S + [CH2]C(C)C     90.5
C-O   C[O] + CC(C)C[C]=S       95.7
C-H   COC(=S)C[C](C)C + [H]    96.5
C-H   [CH2]OC(=S)CC(C)C + [H]  99.4
C-H   [CH2]C(C)CC(=S)OC + [H]  101.9